Isomers, calculated (isolated molecules, 298.15 K):

C10H12N8O6 (±0.015 eV):

isomer: relative enthalpy (eV)
COC(=O)[C@@H](N[C@H](Cc1nnno1)C(=O)O)C(=O)Nc1nc[nH]n1: 0.000
COC(=O)[C@@H](N[C@@H](Cc1nnno1)C(=O)O)C(=O)Nc1nc[nH]n1: 0.071

C6H13NS (±0.016 eV):

CS[C@@H]1CCCCN1: 0.000
CN[C@@H]1CCCCS1: 0.026
NCSC1CCCC1: 0.072
CS/C=N/CC(C)C: 0.278
C1CNCCCSC1: 0.377
CC(C)C/N=C/CS: 0.379
CS[C@@H]1CC[C@H]1CN: 0.787
CS/C=C\CN(C)C: 1.100

C4H3F3O (±0.008 eV):

O=C/C=C/C(F)(F)F: 0.000
O=C/C=C\C(F)(F)F: 0.139